Calculated bond strengths of NCNS(=O)(=O)CC(N)=O (isolated molecules, 298.15 K, ±0.5 kcal/mol):

bond	radicals formed	bond dissociation enthalpy (kcal/mol)
N-H	[NH]C(=O)CS(=O)(=O)NCN + hydrogen atom ([H])	114.9
N-H	NC[N]S(=O)(=O)CC(N)=O + hydrogen atom ([H])	105.1
N-H	[NH]CNS(=O)(=O)CC(N)=O + hydrogen atom ([H])	102.9
C-N	NCNS(=O)(=O)C[C]=O + amino radical ([NH2])	101.9
C-H	NCNS(=O)(=O)[CH]C(N)=O + hydrogen atom ([H])	98.6
C-H	N[CH]NS(=O)(=O)CC(N)=O + hydrogen atom ([H])	91.2
C-C	[CH2]S(=O)(=O)NCN + N[C]=O	91.1
C-N	[CH2]N + [NH]S(=O)(=O)CC(N)=O	88.2
C-N	amino radical ([NH2]) + [CH2]NS(=O)(=O)CC(N)=O	85.6
N-S	[NH]CN + NC(=O)C[S](=O)=O	77.1
C-S	NCN[S](=O)=O + [CH2]C(N)=O	71.0